Acidities, computed (gas phase, 298.15 K, ±1.9 kJ/mol):

N=C(CF)B(O)O

| ion formed | atom | deprotonation enthalpy (kJ/mol) |
| --- | --- | --- |
| N=C(CF)B([O-])O | O | 1446 |

N=C(CN)C1CCC1

| ion formed | atom | deprotonation enthalpy (kJ/mol) |
| --- | --- | --- |
| N=C(C[NH-])C1CCC1 | N | 1610 |

N=C(CN)CO

| ion formed | atom | deprotonation enthalpy (kJ/mol) |
| --- | --- | --- |
| N=C(CN)C[O-] | O | 1524 |
| N=C(C[NH-])CO | N | 1588 |

N=C(CO)CC(N)=O

| ion formed | atom | deprotonation enthalpy (kJ/mol) |
| --- | --- | --- |
| N=C([CH-]C(N)=O)CO | C | 1437 |
| N=C(CO)CC([NH-])=O | N | 1448 |
| N=C(C[O-])CC(N)=O | O | 1480 |

N=C(CO)CCCl

| ion formed | atom | deprotonation enthalpy (kJ/mol) |
| --- | --- | --- |
| N=C(C[O-])CCCl | O | 1499 |

N=C(N)CC(F)(F)F

| ion formed | atom | deprotonation enthalpy (kJ/mol) |
| --- | --- | --- |
| N=C([NH-])CC(F)(F)F | N | 1495 |